**Horse cut from lithium fluoride, Li26F26, heated, 1.5 ps at each temperature, calculated**

| temperature (K) | bonds left from before heating | pieces | outcome |
| --- | --- | --- | --- |
| 300 | 92% | 1 | bends but holds |
| 700 | 65% | 1 | loses its order |
| 1100 | 60% | 1 | loses its order |
| 1600 | 38% | 1 | loses its order |
| 2200 | 20% | 1 | loses its order |